Torsional profiles, calculated (gas phase, the rest relaxed at each angle, atoms numbered as in the SMILES, hydrogens last, machine-learned potential, ±0.1 kcal/mol)

Clc1ccc(-c2ccc[nH]2)cc1

| C4-C5-C6-C7 angle (degrees) | torsional energy (kcal/mol) |
| --- | --- |
| 0 | 0.3 |
| 30 | 0.0 |
| 60 | 1.4 |
| 90 | 2.9 |
| 120 | 1.4 |
| 150 | 0.0 |
| 180 | 0.3 |
| 210 | 0.0 |
| 240 | 1.4 |
| 270 | 2.9 |
| 300 | 1.4 |
| 330 | 0.0 |

C#CCCC(=O)F

| C3-C4-C5-O6 angle (degrees) | torsional energy (kcal/mol) |
| --- | --- |
| 0 | 0.0 |
| 30 | 0.8 |
| 60 | 1.9 |
| 90 | 1.8 |
| 120 | 1.4 |
| 150 | 1.7 |
| 180 | 2.1 |
| 210 | 1.7 |
| 240 | 1.4 |
| 270 | 1.8 |
| 300 | 1.9 |
| 330 | 0.8 |

C[S@@](=O)[C@@H]1CC(=O)NC1=O

| C1-S2-C4-C5 angle (degrees) | torsional energy (kcal/mol) |
| --- | --- |
| 0 | 9.2 |
| 30 | 7.6 |
| 60 | 4.3 |
| 90 | 4.2 |
| 120 | 5.2 |
| 150 | 3.6 |
| 180 | 0.6 |
| 210 | 0.8 |
| 240 | 2.6 |
| 270 | 1.4 |
| 300 | 1.2 |
| 330 | 6.1 |

C/C([SiH3])=N/O

| C2-N4-O5-H12 angle (degrees) | torsional energy (kcal/mol) |
| --- | --- |
| 0 | 8.2 |
| 30 | 8.0 |
| 60 | 8.3 |
| 90 | 6.7 |
| 120 | 3.8 |
| 150 | 1.1 |
| 180 | 0.0 |
| 210 | 1.1 |
| 240 | 3.8 |
| 270 | 6.7 |
| 300 | 8.3 |
| 330 | 8.0 |